Computed effects of one substituent (isolated molecules, 298.15 K, from a machine-learned potential, ±2 kJ/mol):

Bond dissociation enthalpy:

substituent,molecule,product,bond dissociation enthalpy (kJ/mol)
aminomethyl,CC(C)(C)COC(=O)NCCN,CC(C)(C)[CH]OC(=O)NCCN + [H],411.1
benzyl,CC(C)(C)COC(=O)NCCc1ccccc1,CC(C)(C)[CH]OC(=O)NCCc1ccccc1 + [H],411.8
methyl,CCNC(=O)OCC(C)(C)C,CCNC(=O)O[CH]C(C)(C)C + [H],412.1
H,CNC(=O)OCC(C)(C)C,CNC(=O)O[CH]C(C)(C)C + [H],412.2
phenyl,CC(C)(C)COC(=O)NCc1ccccc1,CC(C)(C)[CH]OC(=O)NCc1ccccc1 + [H],412.2
acetyl,CC(=O)CNC(=O)OCC(C)(C)C,CC(=O)CNC(=O)O[CH]C(C)(C)C + [H],412.3
dimethylamino,CN(C)CNC(=O)OCC(C)(C)C,CN(C)CNC(=O)O[CH]C(C)(C)C + [H],412.3
ethynyl,C#CCNC(=O)OCC(C)(C)C,C#CCNC(=O)O[CH]C(C)(C)C + [H],413.2
methylthio,CSCNC(=O)OCC(C)(C)C,CSCNC(=O)O[CH]C(C)(C)C + [H],413.3
mercapto,CC(C)(C)COC(=O)NCS,CC(C)(C)[CH]OC(=O)NCS + [H],413.4
cyclopropyl,CC(C)(C)COC(=O)NCC1CC1,CC(C)(C)[CH]OC(=O)NCC1CC1 + [H],413.5
hydroxymethyl,CC(C)(C)COC(=O)NCCO,CC(C)(C)[CH]OC(=O)NCCO + [H],415.1

substituent,molecule,product,bond dissociation enthalpy (kJ/mol)
vinyl,C=Cc1ccc(N=[N+]=[N-])cc1,C=Cc1c[c]c(N=[N+]=[N-])cc1 + [H],475.3
methylthio,CSc1ccc(N=[N+]=[N-])cc1,CSc1c[c]c(N=[N+]=[N-])cc1 + [H],475.7
H,[N-]=[N+]=Nc1ccccc1,[N-]=[N+]=Nc1[c]cccc1 + [H],475.8
carbamoyl,[N-]=[N+]=Nc1ccc(C(N)=O)cc1,[N-]=[N+]=Nc1[c]cc(C(N)=O)cc1 + [H],476.1
hydroxy,[N-]=[N+]=Nc1ccc(O)cc1,[N-]=[N+]=Nc1[c]cc(O)cc1 + [H],476.1
mercapto,[N-]=[N+]=Nc1ccc(S)cc1,[N-]=[N+]=Nc1[c]cc(S)cc1 + [H],476.3
carboxy,[N-]=[N+]=Nc1ccc(C(=O)O)cc1,[N-]=[N+]=Nc1[c]cc(C(=O)O)cc1 + [H],477.1
methylsulfonyl,CS(=O)(=O)c1ccc(N=[N+]=[N-])cc1,CS(=O)(=O)c1c[c]c(N=[N+]=[N-])cc1 + [H],477.4

Proton affinity:

substituent,molecule,product,proton affinity (kJ/mol)
ethynyl,C#CC1CCN(C#C)CC1,C#CC1CC[NH+](C#C)CC1,889.1
bromo,C#CC1CCN(Br)CC1,C#CC1CC[NH+](Br)CC1,906.6
mercapto,C#CC1CCN(S)CC1,C#CC1CC[NH+](S)CC1,907.1
hydroxy,C#CC1CCN(O)CC1,C#CC1CC[NH+](O)CC1,914.7
vinyl,C#CC1CCN(C=C)CC1,C#CC1CC[NH+](C=C)CC1,928.3
acetoxy,C#CC1CCN(OC(C)=O)CC1,C#CC1CC[NH+](OC(C)=O)CC1,945.6
cyclopropyl,C#CC1CCN(C2CC2)CC1,C#CC1CC[NH+](C2CC2)CC1,965.6
methyl,C#CC1CCN(C)CC1,C#CC1CC[NH+](C)CC1,966.2
ethyl,C#CC1CCN(CC)CC1,C#CC1CC[NH+](CC)CC1,975.9
benzyl,C#CC1CCN(Cc2ccccc2)CC1,C#CC1CC[NH+](Cc2ccccc2)CC1,981.7
isopropyl,C#CC1CCN(C(C)C)CC1,C#CC1CC[NH+](C(C)C)CC1,985.3
tert-butyl,C#CC1CCN(C(C)(C)C)CC1,C#CC1CC[NH+](C(C)(C)C)CC1,992.7